**Conformers (computed, gas phase, atoms numbered as in the SMILES, hydrogens last, machine-learned potential, ±0.004 eV)**

COC(=O)c1cccc(C(C)C)c1C(C)C

conformer: shape | relative energy (eV)
1: C1-O2-C3-O4 1°; O2-C3-C5-C6 53°; C8-C9-C10-C11 35°; C9-C13-C14-C15 94° | 0.000
2: C1-O2-C3-O4 3°; O2-C3-C5-C6 -121°; C8-C9-C10-C11 37°; C9-C13-C14-C15 -141° | 0.025
3: C1-O2-C3-O4 3°; O2-C3-C5-C6 -125°; C8-C9-C10-C11 60°; C9-C13-C14-C15 72° | 0.030
4: C1-O2-C3-O4 0°; O2-C3-C5-C6 61°; C8-C9-C10-C11 -22°; C9-C13-C14-C15 -126° | 0.059
5: C1-O2-C3-O4 0°; O2-C3-C5-C6 58°; C8-C9-C10-C11 121°; C9-C13-C14-C15 103° | 0.110

NC(F)(F)n1ncnc1/C=C(/C(=O)O)c1onnc1S

1: H21-N1-C2-F3 -36°; N1-C2-N5-N6 14°; N8-C9-C10-C11 15°; C10-C11-C12-O13 180°; C11-C12-O14-H25 -180° | 0.000
2: H21-N1-C2-F3 -78°; N1-C2-N5-N6 -19°; N8-C9-C10-C11 19°; C10-C11-C12-O13 5°; C11-C12-O14-H25 -180° | 0.000
3: H21-N1-C2-F3 89°; N1-C2-N5-N6 19°; N8-C9-C10-C11 -21°; C10-C11-C12-O13 167°; C11-C12-O14-H25 178° | 0.002
4: H21-N1-C2-F3 154°; N1-C2-N5-N6 -17°; N8-C9-C10-C11 20°; C10-C11-C12-O13 177°; C11-C12-O14-H25 179° | 0.008
5: H21-N1-C2-F3 179°; N1-C2-N5-N6 -4°; N8-C9-C10-C11 8°; C10-C11-C12-O13 2°; C11-C12-O14-H25 179° | 0.026